**Isomers, computed (gas phase, 298.15 K)**

C13H18N2O3S (±0.3 kcal/mol)

isomer: ΔH relative to the lowest isomer listed (kcal/mol)
CS(=O)(=O)[C@H](c1ccncn1)[C@]12CCOC[C@@H]1CC2: 18.6
CS(=O)(=O)[C@H](c1ccncn1)[C@@]12CCOC[C@H]1CC2: 17.1
CS(=O)(=O)[C@H](c1ccncn1)[C@]12CCOC[C@H]1CC2: 0.0
CS(=O)(=O)[C@H](c1ccncn1)[C@@]12CCOC[C@@H]1CC2: 0.9

C11H17F3OS (±0.3 kcal/mol)

CC[C@H]1[C@@H]2SCC[C@H]2CC[C@@H]1OC(F)(F)F: 0.7
CC[C@H]1[C@H]2SCC[C@@H]2CC[C@@H]1OC(F)(F)F: 2.8
CC[C@H]1[C@H]2SCC[C@H]2CC[C@@H]1OC(F)(F)F: 0.0
CC[C@H]1[C@@H]2SCC[C@H]2CC[C@H]1OC(F)(F)F: 0.6

C15H21N (±0.3 kcal/mol)

C[C@H](c1ccncc1)[C@H]1CCCC[C@@H]2C[C@H]21: 11.6
C[C@H](c1ccncc1)[C@H]1CCCC[C@@H]2C[C@@H]21: 0.0
C[C@H](c1ccncc1)[C@H]1CCCC[C@H]2C[C@@H]21: 10.7
C[C@H](c1ccncc1)[C@H]1CCCC[C@H]2C[C@H]21: 3.2

C5H10FN3Si (±0.5 kcal/mol)

C[Si](C)(C)c1nc(F)n[nH]1: 13.1
C[Si](C)(C)n1cnc(F)n1: 0.0

C4H5ClO2 (±0.3 kcal/mol)

O=C1C[C@H](Cl)CO1: 0.0
O=C(/C=C\O)CCl: 13.1
CC(=O)/C=C(\O)Cl: 6.9
O=C(O)C/C=C\Cl: 4.9
O=C/C=C/[C@H](O)Cl: 25.6
O=CCCC(=O)Cl: 6.7
O=CC(=O)CCCl: 19.0
C#CCC(O)(O)Cl: 38.7
C=COC(=O)CCl: 18.8
Cl[C@H]1C=CCOO1: 82.8
O=CCC(=O)CCl: 17.1
O=C(CCl)[C@H]1CO1: 41.4

C5H9NO3S (±0.2 kcal/mol)

CS[C@H]1C[C@@H]([N+](=O)[O-])CO1: 1.2
CS[C@H]1C[C@H]([N+](=O)[O-])CO1: 0.0